Calculated isomers (isolated molecules, 298.15 K)

C9H15N5O3 (±0.03 eV)

isomer: relative enthalpy (eV)
CC(C)(CNO)c1cnc(NN)c(C(=O)O)n1: 0.637
C[C@]1(/N=C(\NO)c2nnno2)CC[C@@H]1CCO: 3.717
NN[C@]1(OC(=O)n2cncn2)CC[C@@H](CO)C1: 0.000
NC[C@]1(OCc2nnno2)CC[C@@H](/C=N/O)C1: 3.138
O[C@H]1CO[C@H]2[C@H](NCn3cnnn3)CC[C@@]12O: 0.957
CCc1nnnc(OCCO/C=N/O)c1NC: 3.018

C10H14O4 (±0.01 eV)

C=C[C@H](O/C=C/CC(C)=O)C(=O)OC: 0.006
C=C[C@H](O/C=C\CC(C)=O)C(=O)OC: 0.000

C14H17FN2SSi (±0.013 eV)

C[Si](C)(C)C#C[C@H]1CS[C@H]2c3cnncc3[C@@]2(F)C1: 0.033
C[Si](C)(C)C#C[C@H]1CS[C@@H]2c3cnncc3[C@]2(F)C1: 0.000
C[Si](C)(C)C#C[C@H]1CS[C@@H]2c3cnncc3[C@@]2(F)C1: 0.526
C[Si](C)(C)C#C[C@H]1CS[C@H]2c3cnncc3[C@]2(F)C1: 0.657

C11H15F6NO2 (±0.013 eV)

FC(F)(F)O[C@H]1C[C@H]2CCOCN[C@H]2C[C@@H]1C(F)(F)F: 0.084
FC(F)(F)O[C@H]1C[C@H]2CCOCN[C@@H]2C[C@H]1C(F)(F)F: 0.156
FC(F)(F)O[C@H]1C[C@H]2CCOCN[C@@H]2C[C@@H]1C(F)(F)F: 0.000
FC(F)(F)O[C@H]1C[C@H]2CCOCN[C@H]2C[C@H]1C(F)(F)F: 0.220

C6H9ClO (±0.008 eV)

CC(=O)[C@H]1C[C@H]1CCl: 0.006
CC(=O)[C@H]1C[C@@H]1CCl: 0.000

C3H6O3 (±0.013 eV)

COC(=O)OC: 0.577
COC(=O)CO: 0.698
COCOC=O: 1.202
CC(=O)OCO: 0.311
C[C@H](C=O)OO: 3.669
O=CCCOO: 3.782
O=C(O)CCO: 0.171
CCOC(=O)O: 0.000

C9H9ClFNO (±0.01 eV)

C=C[C@H]1[C@H](Cl)[C@]2(C#N)C[C@H](F)O[C@H]12: 0.000
C=C[C@H]1[C@H](Cl)[C@]2(C#N)C[C@H](F)O[C@@H]12: 1.471
C=C[C@H]1[C@H](Cl)[C@]2(C#N)C[C@@H](F)O[C@@H]12: 1.558
C=C[C@H]1[C@H](Cl)[C@]2(C#N)C[C@@H](F)O[C@H]12: 0.018

C9H5F3N2O2 (±0.03 eV)

O=[N+]([O-])c1ccc2c(C(F)(F)F)c[nH]c2c1: 0.815
O=[N+]([O-])c1cccc2cc(C(F)(F)F)[nH]c12: 0.861
C#Cc1nc(C(F)(F)F)cnc1CC(=O)O: 0.000